# Calculated electron affinities of radicals (gas phase, 298.15 K, from a machine-learned potential, ±3 kJ/mol)

radical: anion, electron affinity (kJ/mol)
- [S]C1CCCC1Cc1ccccc1: [S-]C1CCCC1Cc1ccccc1, 226.5
- CO[C](C(=O)NC(C)=O)c1nonc1C=Nc1cnon1: CO[C-](C(=O)NC(C)=O)c1nonc1C=Nc1cnon1, 281.8
- COC(C(=O)[N]C(C)=O)c1nonc1C=Nc1cnon1: COC(C(=O)[N-]C(C)=O)c1nonc1C=Nc1cnon1, 399.6
- [CH2]C(=O)NC(=O)C(OC)c1nonc1C=Nc1cnon1: [CH2-]C(=O)NC(=O)C(OC)c1nonc1C=Nc1cnon1, 266.5